Computed enthalpies of isomers (gas phase, 298.15 K)

C8H19N3OS (±1 kJ/mol):

isomer,enthalpy above the lowest of these (kJ/mol)
NC[C@@H]1CC[C@](CO)(NN)CSC1,0.0
NC[C@@H]1CC[C@@](CO)(NN)CSC1,2.6

C7H10F2N4O (±3 kJ/mol):

isomer,enthalpy above the lowest of these (kJ/mol)
CCOc1nc(NN)cc(C(F)F)n1,92.4
CCNc1c(C(F)F)cnn1C(N)=O,0.0
C=Cn1nnc([C@@H](CC)OC(F)F)n1,204.4
CO[C@@]1(C(F)F)Nc2n[nH]cc2[C@@H]1N,166.3

C8H8F3NO2 (±1 kJ/mol):

isomer,enthalpy above the lowest of these (kJ/mol)
O=C1NC(=O)[C@@H](C(F)(F)F)[C@H]1C1CC1,10.5
O=C1NC(=O)[C@@H](C2CC2)[C@@H]1C(F)(F)F,0.0

C6H11BrO2 (±1.7 kJ/mol):

isomer,enthalpy above the lowest of these (kJ/mol)
O[C@@H](Br)[C@@H](O)CC1CC1,123.5
CO[C@@H]1CCC[C@@H](Br)O1,76.0
COC(=O)CC[C@@H](C)Br,0.0
OCCC[C@@H](Br)[C@@H]1CO1,172.8